Reaction enthalpies from bond strengths (computed, gas phase, 298.15 K, bond dissociation enthalpies in kcal/mol, ±0.5 kcal/mol):

O=C(O)c1cocn1 + chloromethane (CCl) → Cc1nc(C(=O)O)co1 + hydrogen chloride (Cl)
Broken: C-H in O=C(O)c1cocn1 120.2, C-Cl in chloromethane (CCl) 83.6
Formed: C-C in Cc1nc(C(=O)O)co1 115.6, H-Cl in hydrogen chloride (Cl) 103.0
ΔH = 203.8 - 218.6 = -14.8 kcal/mol

O=Cc1coc(Cl)n1 + water (O) → O=C(O)c1coc(Cl)n1 + hydrogen ([H][H])
Broken: C-H in O=Cc1coc(Cl)n1 92.2, O-H in water (O) 118.6
Formed: C-O in O=C(O)c1coc(Cl)n1 110.0, H-H in hydrogen ([H][H]) 104.1
ΔH = 210.8 - 214.1 = -3.3 kcal/mol

O=Cc1coc(O)n1 + hydrogen peroxide (OO) → water (O) + O=C(O)c1coc(O)n1
Broken: H-C in O=Cc1coc(O)n1 91.6, O-O in hydrogen peroxide (OO) 50.1
Formed: H-O in water (O) 118.6, C-O in O=C(O)c1coc(O)n1 109.4
ΔH = 141.7 - 228.0 = -86.3 kcal/mol

O=Cc1cocn1 + bromine (BrBr) → O=CBr + Brc1cocn1
Broken: C-C in O=Cc1cocn1 104.3, Br-Br in bromine (BrBr) 46.0
Formed: C-Br in O=CBr 67.7, C-Br in Brc1cocn1 85.1
ΔH = 150.3 - 152.8 = -2.5 kcal/mol

O=Cc1nc(Br)co1 + ammonia (N) → Nc1nc(Br)co1 + formaldehyde (C=O)
Broken: C-C in O=Cc1nc(Br)co1 102.6, N-H in ammonia (N) 107.2
Formed: C-N in Nc1nc(Br)co1 116.3, C-H in formaldehyde (C=O) 88.1
ΔH = 209.8 - 204.4 = 5.4 kcal/mol

O=Cc1nc(Cl)co1 + water (O) → formic acid (O=CO) + Clc1cocn1
Broken: C-C in O=Cc1nc(Cl)co1 102.6, O-H in water (O) 118.6
Formed: C-O in formic acid (O=CO) 109.2, C-H in Clc1cocn1 119.6
ΔH = 221.2 - 228.8 = -7.6 kcal/mol